## Electron affinities of radicals (calculated, isolated molecules, 298.15 K, ±1.7 kJ/mol)

| radical | anion | electron affinity (kJ/mol) |
| --- | --- | --- |
| NCC(O)[S] | NCC(O)[S-] | 254 |